Tautomeric equilibria, calculated (isolated molecules, 298.15 K, from a machine-learned potential, ±1 kcal/mol)

tautomer A,tautomer B,ΔH (A to B) (kcal/mol),ΔG (A to B) (kcal/mol)
Nc1cccc(NC2CCC(NC(=O)c3ccccc3)SC2)c1,Nc1cccc(NC2CCC(N=C(O)c3ccccc3)SC2)c1,10.2,10.5